Enthalpies of isomers (calculated, isolated molecules, 298.15 K):

**C9H7NO4 (±0.01 eV)**

isomer	enthalpy above the lowest of these (eV)
O=C(O)/C=C/c1ccc([N+](=O)[O-])cc1	0.000
O=C(O)/C=C\c1ccc([N+](=O)[O-])cc1	0.205

**C10H13NO2 (±0.02 eV)**

isomer	enthalpy above the lowest of these (eV)
COC(=O)NCCc1ccccc1	0.000
CCCNC(=O)c1cccc(O)c1	0.014
Cc1ccc(COCC(N)=O)cc1	0.354
CCC(=O)[C@@H](O)c1ccc(N)cc1	0.419
COC(=O)CCCc1ccncc1	0.421
COCC(=O)NCc1ccccc1	0.712
CCCC(=O)[C@@H](O)c1ccncc1	0.761
NCCC(=O)c1cccc(CO)c1	0.781
Nc1ccc(C/C(O)=C/CO)cc1	0.969
Nc1ccc(/C=C/[C@@H](O)CO)cc1	1.099
O[C@@H]1CN(c2ccccc2)CCO1	1.115
COc1ccc([C@@H]2N[C@H]2CO)cc1	2.202

**C11H13NO3 (±0.03 eV)**

isomer	enthalpy above the lowest of these (eV)
CCc1cccc(NC(=O)CC(=O)O)c1	0.000
CO[C@@](O)(CCC#N)Oc1ccccc1	1.764
COC(=O)/C=N/Cc1ccc(OC)cc1	2.330

**C15H20N4O4 (±0.04 eV)**

isomer	enthalpy above the lowest of these (eV)
C=C(CO)[C@@H]1N[C@@H](N)[C@](OC(=O)c2ccncc2)(C(C)=O)[C@H]1N	0.000
CN(COC(=O)c1cccnc1)[C@@]1([N+](=O)[O-])C[C@H]2CCN[C@H]2C1	1.931
CC[C@@H]1CN[C@@H]2CO[C@@H]2[C@H]1/C=C\c1cc(/C=N/O)nn1C(=O)O	2.301